## Proton affinities (computed, gas phase, 298.15 K, machine-learned potential, ±0.02 eV)

### CSCC(=O)CSC

ion formed: atom; proton affinity (eV)
CSCC(=[OH+])CSC: O; 8.877
CSCC(=O)C[SH+]C: S; 8.819

### CNS(=O)(=O)CCN

CNS(=O)(=O)CC[NH3+]: N; 9.618

### PCCCl

[PH3+]CCCl: P; 8.767